# Computed reaction thermochemistry (gas phase, 298.15 K, ±1.8 kJ/mol)

reaction: type | reaction enthalpy (kJ/mol) | ΔG (kJ/mol) | log10 K
- C=CCCBr + Cl = ClCCCCBr: addition of hydrogen chloride to the C=C bond | -65 | -18 | 3.2
- C=CCCBr + BrBr = BrCCC(Br)CBr: addition of bromine to the C=C bond | -126 | -77 | 13.4
- C=CCCBr + [H][H] = CCCCBr: hydrogenation of the C=C bond | -128 | -91 | 16.0
- C=CCCBr + C = C=C + CCCBr: exchange of groups with methane | 19 | 17 | -2.9